Reaction energies (computed, isolated molecules, 298.15 K, ±0.02 eV)

reaction	type	reaction enthalpy (eV)
O=C(CO)CC1CC1 + methylamine, CN → CN=C(CO)CC1CC1 + water, O	imine formation with methylamine	-0.064
O=C(CO)CC1CC1 + methanol, CO → COC(O)(CO)CC1CC1	addition of methanol to the carbonyl group	-0.388
O=C(CO)CC1CC1 → O=CC(=O)CC1CC1 + hydrogen, [H][H]	loss of hydrogen from the alcohol	1.029
O=C(CO)CC1CC1 + chlorine, ClCl → O=C(CC1CC1)C(O)Cl + hydrogen chloride, Cl	chlorination of a saturated carbon	-1.374
O=C(CO)CC1CC1 + water, O → OCC(O)(O)CC1CC1	hydration of the carbonyl group	-0.304
O=C(CO)CC1CC1 + hydrogen, [H][H] → OCC(O)CC1CC1	hydrogenation of the C=O bond	-0.632
O=C(CO)CC1CC1 + hydrogen, [H][H] → CC(C)CC(=O)CO	opening of the three-membered ring with hydrogen	-1.669
O=C(CO)CC1CC1 + methane, C → ethanol, CCO + O=CCC1CC1	exchange of groups with methane	0.479